Reaction thermochemistry (calculated, isolated molecules, 298.15 K, ±0.6 kcal/mol)

| reaction | type | heat of reaction (kcal/mol) | ΔG (kcal/mol) |
| --- | --- | --- | --- |
| C1CC2CNCNC2C1 + ClCl ⇌ ClC1CCC2CNCNC12 + Cl | chlorination of a saturated carbon | -31.8 | -31.1 |
| C1CC2CNCNC2C1 + ClCl ⇌ ClC12CCCC1CNCN2 + Cl | chlorination of a saturated carbon | -35.8 | -35.0 |
| C1CC2CNCNC2N1 + ClCl ⇌ ClC12NCCC1CNCN2 + Cl | chlorination of a saturated carbon | -39.3 | -38.7 |
| C1CC2CNCNC2N1 + ClCl ⇌ ClC1CC2CNCNC2N1 + Cl | chlorination of a saturated carbon | -36.6 | -36.1 |